Bonds broken and formed, calculated (isolated molecules, 298.15 K, bond dissociation enthalpies in kJ/mol, ±2 kJ/mol):

COC(=O)N1CCC(C(F)(F)F)C1 + hydrogen bromide, Br → bromomethane, CBr + O=C(O)N1CCC(C(F)(F)F)C1: ΔH -24 kJ/mol
  broken: C-O in COC(=O)N1CCC(C(F)(F)F)C1 364, Br-H in hydrogen bromide, Br 365
  formed: C-Br in bromomethane, CBr 294, O-H in O=C(O)N1CCC(C(F)(F)F)C1 459

CN(C)C(=O)C(=O)CCl + methane, C → CC(=O)CCl + N,N-dimethylformamide, CN(C)C=O: ΔH 3 kJ/mol
  broken: C-C in CN(C)C(=O)C(=O)CCl 315, C-H in methane, C 438
  formed: C-C in CC(=O)CCl 355, C-H in N,N-dimethylformamide, CN(C)C=O 395

COCOCc1ccc([N+](=O)[O-])cc1 + hydrogen, [H][H] → methanol, CO + COCc1ccc([N+](=O)[O-])cc1: ΔH -34 kJ/mol
  broken: O-C in COCOCc1ccc([N+](=O)[O-])cc1 375, H-H in hydrogen, [H][H] 435
  formed: O-H in methanol, CO 438, C-H in COCc1ccc([N+](=O)[O-])cc1 406

O=C(C[N+](=O)[O-])N=Cc1ccc([N+](=O)[O-])cc1 + ammonia, N → NC=NC(=O)C[N+](=O)[O-] + nitrobenzene, O=[N+]([O-])c1ccccc1: ΔH -25 kJ/mol
  broken: C-C in O=C(C[N+](=O)[O-])N=Cc1ccc([N+](=O)[O-])cc1 458, N-H in ammonia, N 449
  formed: C-N in NC=NC(=O)C[N+](=O)[O-] 458, C-H in nitrobenzene, O=[N+]([O-])c1ccccc1 474